Computed isomers (isolated molecules, 298.15 K, from a machine-learned potential, ±0.9 kJ/mol)

**C7H11NOS2**

| isomer | relative enthalpy (kJ/mol) |
| --- | --- |
| C1CS[C@@]23CSN[C@H]2O[C@@H]3C1 | 268.4 |
| C1CS[C@@]23CSN[C@H]2O[C@H]3C1 | 123.6 |
| C1CS[C@@]23CSN[C@@H]2O[C@@H]3C1 | 55.1 |
| C1CS[C@@]23CSN[C@@H]2O[C@H]3C1 | 0.0 |

**C9H14OS**

| isomer | relative enthalpy (kJ/mol) |
| --- | --- |
| C[S@@](=O)C1=C[C@H](C2CCC2)C1 | 0.3 |
| C[S@@](=O)C1=C[C@@H](C2CCC2)C1 | 0.0 |